# Computed geometry of COc1c(C=O)ccn1C(N)=O, C7H8N2O3 (gas phase, Å, at the energy minimum)

Rotational constants (GHz): 1.707, 0.744, 0.534

20
COc1c(C=O)ccn1C(N)=O
C -2.3161 -0.5571 0.0311
O -1.1166 -0.4278 -0.7574
C 0.0182 -0.2634 -0.0598
C 0.6084 -1.0162 0.9397
C 0.1881 -2.2839 1.5089
O -0.8124 -2.9124 1.2178
C 1.8427 -0.3586 1.2689
C 1.9659 0.7331 0.4756
N 0.8434 0.8044 -0.3448
C 0.7151 1.8634 -1.2947
N -0.3861 1.8131 -2.0674
O 1.5625 2.7220 -1.3478
H -2.2771 -1.4723 0.6127
H -3.1294 -0.5953 -0.6856
H -2.4225 0.3151 0.6744
H 0.8880 -2.6815 2.2641
H 2.5510 -0.6877 2.0096
H 2.7253 1.4854 0.3836
H -0.4509 2.5029 -2.7913
H -0.9975 1.0168 -2.0377